Computed isomers (gas phase, 298.15 K, from a machine-learned potential, ±0.9 kJ/mol)

C7H13F3N2O3S

| isomer | ΔH relative to the lowest isomer listed (kJ/mol) |
| --- | --- |
| NS(=O)(=O)[C@@H]1NCCCC[C@@H]1OC(F)(F)F | 5.0 |
| NS(=O)(=O)[C@@H]1NCCCC[C@H]1OC(F)(F)F | 0.0 |

C5H7FOS

| isomer | ΔH relative to the lowest isomer listed (kJ/mol) |
| --- | --- |
| C[S@@](=O)[C@@H]1C=C(F)C1 | 1.2 |
| C[S@@](=O)[C@H]1C=C(F)C1 | 0.0 |

C4H6S2

| isomer | ΔH relative to the lowest isomer listed (kJ/mol) |
| --- | --- |
| C#CCSCS | 82.9 |
| SCC#CCS | 76.7 |
| CSC=C=CS | 64.5 |
| C#CCSSC | 62.4 |
| SC1=C[C@@H](S)C1 | 34.8 |
| C=CC(=S)CS | 0.0 |

C4H9NOS

| isomer | ΔH relative to the lowest isomer listed (kJ/mol) |
| --- | --- |
| OCC/C=N\CS | 24.4 |
| OCC/C=N/CS | 0.0 |